Calculated proton affinities of CCC=CN(C)C (isolated molecules, 298.15 K, ±0.4 kcal/mol)

ion formed      atom  proton affinity (kcal/mol)
CCC=C[NH+](C)C  N     224.5